# Reaction enthalpies from bond strengths, computed (gas phase, 298.15 K, bond dissociation enthalpies in kcal/mol, machine-learned potential, ±0.5 kcal/mol)

COCSc1ccoc1 + CCl (chloromethane) -> C (methane) + COCSc1ccoc1Cl: ΔH -2.3 kcal/mol
  broken: H-C in COCSc1ccoc1 120.7, C-Cl in CCl (chloromethane) 83.6
  formed: H-C in C (methane) 104.7, C-Cl in COCSc1ccoc1Cl 101.9